Calculated conformers (isolated molecules, atoms numbered as in the SMILES, hydrogens last, ±0.4 kJ/mol):

CO[C@@]1(NC(=O)c2cccs2)[C@H](C)C[C@]1(N)SC:

conformer: shape | ΔE (kJ/mol)
1: C1-O2-C3-N4 47°; O2-C3-N4-C5 54°; C3-N4-C5-O6 -2°; N4-C5-C7-C8 172°; C14-C15-N16-H32 75° | 0.0
2: C1-O2-C3-N4 39°; O2-C3-N4-C5 56°; C3-N4-C5-O6 -2°; N4-C5-C7-C8 -1°; C14-C15-N16-H32 146° | 4.4
3: C1-O2-C3-N4 -53°; O2-C3-N4-C5 -64°; C3-N4-C5-O6 4°; N4-C5-C7-C8 168°; C14-C15-N16-H32 53° | 5.1
4: C1-O2-C3-N4 -53°; O2-C3-N4-C5 -64°; C3-N4-C5-O6 5°; N4-C5-C7-C8 -8°; C14-C15-N16-H32 52° | 5.2
5: C1-O2-C3-N4 -106°; O2-C3-N4-C5 60°; C3-N4-C5-O6 5°; N4-C5-C7-C8 -4°; C14-C15-N16-H32 -18°; hydrogen bond N16-H···O2 2.11 Å | 5.4

CO[C@@]1(NC(=O)c2nnns2)C[C@@](Br)(SCBr)SCO1:

1: C1-O2-C3-N4 54°; O2-C3-N4-C5 67°; C3-N4-C5-O6 2°; N4-C5-C7-N8 3°; C12-C13-S15-C16 -179°; O2 on C3 equatorial; N4 on C3 axial; Br14 on C13 axial; S15 on C13 equatorial | 0.0
2: C1-O2-C3-N4 47°; O2-C3-N4-C5 65°; C3-N4-C5-O6 -10°; N4-C5-C7-N8 -1°; C12-C13-S15-C16 -80° | 0.1
3: C1-O2-C3-N4 177°; O2-C3-N4-C5 69°; C3-N4-C5-O6 13°; N4-C5-C7-N8 4°; C12-C13-S15-C16 62°; O2 on C3 equatorial; N4 on C3 axial; Br14 on C13 axial; S15 on C13 equatorial | 4.9
4: C1-O2-C3-N4 47°; O2-C3-N4-C5 65°; C3-N4-C5-O6 -9°; N4-C5-C7-N8 -1°; C12-C13-S15-C16 176° | 11.8
5: C1-O2-C3-N4 65°; O2-C3-N4-C5 30°; C3-N4-C5-O6 -165°; N4-C5-C7-N8 49°; C12-C13-S15-C16 176°; O2 on C3 axial; N4 on C3 equatorial; Br14 on C13 equatorial; S15 on C13 axial | 15.9